# Isomers (computed, isolated molecules, 298.15 K)

## C13H20O2 (±1 kJ/mol)

isomer: relative enthalpy (kJ/mol)
C=C[C@@H]1CC[C@H](C2CC2)[C@@H](OC(C)=O)C1: 20.1
C=C[C@@H]1CC[C@H](C2CC2)[C@H](OC(C)=O)C1: 8.3
C=C[C@@H]1CC[C@@H](C2CC2)[C@@H](OC(C)=O)C1: 3.5
C=C[C@@H]1CC[C@@H](C2CC2)[C@H](OC(C)=O)C1: 0.0

## C6H10O2S2 (±1.9 kJ/mol)

C[S@](=O)[C@@H]1[C@H]2[C@@H]1[C@H]2[S@@](C)=O: 390.7
C=C[C@@H](O/C=C\S)[S@](C)=O: 245.6
C1OC[C@@H]2SCSC[C@H]2O1: 66.1
CC(=O)CCSC(=O)CS: 0.0

## C6H9NO4S (±2 kJ/mol)

CS(=O)(=O)/C=C/[C@@H]1C[C@H]1[N+](=O)[O-]: 500.3
C#CCOC(=O)NCS(C)(=O)=O: 242.1
CCOc1occc1S(N)(=O)=O: 204.1
C[S@@](=O)C(=O)CCC(=O)C(N)=O: 119.4
CC(=O)NC(=O)CC(=O)[S@@](C)=O: 90.8
COC(=O)CC(=O)SCC(N)=O: 0.0

## C5H6N2O3 (±1.9 kJ/mol)

N#C[C@@H]1CO[C@@H]([N+](=O)[O-])C1: 475.2
O=C1NC(=O)[C@@H]([C@H]2CO2)N1: 168.2
NC(=O)[C@@H]1C(=O)N[C@@H]1C=O: 165.7
N[C@@H]1C(=O)NC(=O)[C@H]1C=O: 110.7
CC(=O)[C@@H]1NC(=O)NC1=O: 48.0
NC(=O)[C@@H]1CC(=O)NC1=O: 0.0

## C10H13NO3 (±3 kJ/mol)

COc1cccc([N+](=O)[O-])c1C(C)C: 359.5
CCC[C@@H](O)c1ccc([N+](=O)[O-])cc1: 309.1
CN(C)c1cccc(OCC(=O)O)c1: 96.1
COCOc1cccc(NC(C)=O)c1: 84.5
NCc1cccc(C(=O)OCCO)c1: 52.6
CCOc1cccc([C@@H](O)C(N)=O)c1: 28.3
CC(=O)NC[C@@H](O)Oc1ccccc1: 22.0
Cc1ccc(N(CCO)C(=O)O)cc1: 0.0

## C7H12O2S (±0.8 kJ/mol)

CC/C=C\C(=O)OCSC: 8.5
CC/C=C/C(=O)OCSC: 0.0

## C13H16O3 (±3 kJ/mol)

C=C[C@@H](O/C=C\COC)Oc1ccccc1: 167.0
CC(C)CC(=O)C(=O)COc1ccccc1: 0.0

## C10H16F2OS (±1 kJ/mol)

C[C@@H]1CO[C@@]2(F)SCCC[C@@H](F)[C@H]2C1: 10.5
C[C@@H]1CO[C@@]2(F)SCCC[C@H](F)[C@@H]2C1: 6.2
C[C@@H]1CO[C@@]2(F)SCCC[C@H](F)[C@H]2C1: 0.2
C[C@@H]1CO[C@@]2(F)SCCC[C@@H](F)[C@@H]2C1: 0.0